## Computed acidities (isolated molecules, 298.15 K, machine-learned potential, ±1.8 kJ/mol)

### Sc1cc(C2CC2)no1

{"ion_formed": "[S-]c1cc(C2CC2)no1", "atom": "S", "deprotonation_enthalpy_kj_per_mol": 1369}

### O=C(C=CCCl)CS

{"ion_formed": "O=C(C=CCCl)C[S-]", "atom": "S", "deprotonation_enthalpy_kj_per_mol": 1413}
{"ion_formed": "O=C(C=CCCl)[CH-]S", "atom": "C", "deprotonation_enthalpy_kj_per_mol": 1436}

### CS(=O)CC(N)=S

{"ion_formed": "CS(=O)CC([NH-])=S", "atom": "N", "deprotonation_enthalpy_kj_per_mol": 1413}
{"ion_formed": "CS(=O)[CH-]C(N)=S", "atom": "C", "deprotonation_enthalpy_kj_per_mol": 1433}
{"ion_formed": "[CH2-]S(=O)CC(N)=S", "atom": "C", "deprotonation_enthalpy_kj_per_mol": 1509}

### C#Cc1nnn[nH]1

{"ion_formed": "C#Cc1nnn[n-]1", "atom": "N", "deprotonation_enthalpy_kj_per_mol": 1351}
{"ion_formed": "[C-]#Cc1nnn[nH]1", "atom": "C", "deprotonation_enthalpy_kj_per_mol": 1476}

### C#CCC[N+](=O)[O-]

{"ion_formed": "C#CC[CH-][N+](=O)[O-]", "atom": "C", "deprotonation_enthalpy_kj_per_mol": 1469}
{"ion_formed": "[C-]#CCC[N+](=O)[O-]", "atom": "C", "deprotonation_enthalpy_kj_per_mol": 1541}